**Computed exchange of chlorine for hydroxyl with O by substituent (isolated molecules, 298.15 K, from a machine-learned potential, ±0.019 eV)**

substituent: molecule; product; reaction enthalpy (eV)
chloro: OCCC(Cl)Cl; OCCC(O)Cl + Cl; -0.115
2-oxopropyl: CC(=O)CC(Cl)CCO; CC(=O)CC(O)CCO + Cl; 0.056
carbamoyl: NC(=O)C(Cl)CCO; NC(=O)C(O)CCO + Cl; 0.089
4-methylphenyl: Cc1ccc(C(Cl)CCO)cc1; Cc1ccc(C(O)CCO)cc1 + Cl; 0.149
4-(trifluoromethyl)phenyl: OCCC(Cl)c1ccc(C(F)(F)F)cc1; OCCC(O)c1ccc(C(F)(F)F)cc1 + Cl; 0.153
tert-butyl: CC(C)(C)C(Cl)CCO; CC(C)(C)C(O)CCO + Cl; 0.177
propynyl: CC#CC(Cl)CCO; CC#CC(O)CCO + Cl; 0.206
allyl: C=CCC(Cl)CCO; C=CCC(O)CCO + Cl; 0.212
isopropenyl: C=C(C)C(Cl)CCO; C=C(C)C(O)CCO + Cl; 0.225
H: OCCCCl; OCCCO + Cl; 0.242